Bond dissociation enthalpy by substituent, computed (isolated molecules, 298.15 K, machine-learned potential, ±0.5 kcal/mol)

substituent,molecule,product,bond dissociation enthalpy (kcal/mol)
carbamoyl,C#Cc1ccc(C(N)=O)nc1,C#Cc1c[c]c(C(N)=O)nc1 + [H],115.7
formyl,C#Cc1ccc(C=O)nc1,C#Cc1c[c]c(C=O)nc1 + [H],115.2
hydroxy,C#Cc1ccc(O)nc1,C#Cc1c[c]c(O)nc1 + [H],114.9
dimethylamino,C#Cc1ccc(N(C)C)nc1,C#Cc1c[c]c(N(C)C)nc1 + [H],111.2
H,C#Cc1cccnc1 (3-ethynylpyridine),C#Cc1c[c]cnc1 + [H],113.3
acetamido,C#Cc1ccc(NC(C)=O)nc1,C#Cc1c[c]c(NC(C)=O)nc1 + [H],114.2
trifluoromethyl,C#Cc1ccc(C(F)(F)F)nc1,C#Cc1c[c]c(C(F)(F)F)nc1 + [H],114.6
ethynyl,C#Cc1ccc(C#C)nc1,C#Cc1c[c]c(C#C)nc1 + [H],114.0

substituent,molecule,product,bond dissociation enthalpy (kcal/mol)
nitro,O=C(NC(S)[N+](=O)[O-])c1ccccc1,O=C(N[C](S)[N+](=O)[O-])c1ccccc1 + [H],81.0
phenyl,O=C(NC(S)c1ccccc1)c1ccccc1,O=C(N[C](S)c1ccccc1)c1ccccc1 + [H],83.2
H,O=C(NCS)c1ccccc1,O=C(N[CH]S)c1ccccc1 + [H],91.9
ethyl,CCC(S)NC(=O)c1ccccc1,CC[C](S)NC(=O)c1ccccc1 + [H],93.0
fluoro,O=C(NC(F)S)c1ccccc1,O=C(N[C](F)S)c1ccccc1 + [H],95.6
vinyl,C=CC(S)NC(=O)c1ccccc1,C=C[C](S)NC(=O)c1ccccc1 + [H],80.6
hydroxymethyl,O=C(NC(S)CO)c1ccccc1,O=C(N[C](S)CO)c1ccccc1 + [H],90.6
benzyl,O=C(NC(S)Cc1ccccc1)c1ccccc1,O=C(N[C](S)Cc1ccccc1)c1ccccc1 + [H],90.8

substituent,molecule,product,bond dissociation enthalpy (kcal/mol)
methoxy,COC(O)C(=O)OCC(=O)O,COC(O)[C]=O + [O]CC(=O)O,102.6
hydroxy,O=C(O)COC(=O)C(O)O,[O]CC(=O)O + O=[C]C(O)O,101.8
acetyl,CC(=O)C(O)C(=O)OCC(=O)O,CC(=O)C(O)[C]=O + [O]CC(=O)O,101.4
acetoxy,CC(=O)OC(O)C(=O)OCC(=O)O,CC(=O)OC(O)[C]=O + [O]CC(=O)O,100.7
fluoro,O=C(O)COC(=O)C(O)F,[O]CC(=O)O + O=[C]C(O)F,102.4
acetamido,CC(=O)NC(O)C(=O)OCC(=O)O,CC(=O)NC(O)[C]=O + [O]CC(=O)O,102.6
amino,NC(O)C(=O)OCC(=O)O,NC(O)[C]=O + [O]CC(=O)O,101.9
mercapto,O=C(O)COC(=O)C(O)S,[O]CC(=O)O + O=[C]C(O)S,101.9